# Conformers, computed (isolated molecules, atoms numbered as in the SMILES, hydrogens last, ±0.1 kcal/mol)

## C=C[C@@H]1CCCC[C@@](C)(CCCc2cccc(O)c2)C[C@@H]1N(C)C

conformer: shape, relative energy (kcal/mol)
1: C1-C2-C3-C4 -120°; C7-C8-C10-C11 -64°; C8-C10-C11-C12 177°; C10-C11-C12-C13 179°; C11-C12-C13-C14 89°, 0.00
2: C1-C2-C3-C4 -88°; C7-C8-C10-C11 -60°; C8-C10-C11-C12 -177°; C10-C11-C12-C13 179°; C11-C12-C13-C14 -90°, 0.19
3: C1-C2-C3-C4 4°; C7-C8-C10-C11 -52°; C8-C10-C11-C12 -173°; C10-C11-C12-C13 -56°; C11-C12-C13-C14 112°, 0.75
4: C1-C2-C3-C4 -14°; C7-C8-C10-C11 -53°; C8-C10-C11-C12 -173°; C10-C11-C12-C13 -180°; C11-C12-C13-C14 4°, 2.24
5: C1-C2-C3-C4 -93°; C7-C8-C10-C11 -41°; C8-C10-C11-C12 -64°; C10-C11-C12-C13 -168°; C11-C12-C13-C14 -83°, 2.31

## C=C[C@@H]1CCCC[C@@](C)(CCCc2cccc(O)c2)C[C@H]1N(C)C

1: C1-C2-C3-C4 -21°; C7-C8-C10-C11 -56°; C8-C10-C11-C12 -170°; C10-C11-C12-C13 66°; C11-C12-C13-C14 -108°, 0.00
2: C1-C2-C3-C4 -21°; C7-C8-C10-C11 -60°; C8-C10-C11-C12 180°; C10-C11-C12-C13 -63°; C11-C12-C13-C14 -70°, 0.01
3: C1-C2-C3-C4 -101°; C7-C8-C10-C11 -63°; C8-C10-C11-C12 90°; C10-C11-C12-C13 58°; C11-C12-C13-C14 33°, 1.00
4: C1-C2-C3-C4 86°; C7-C8-C10-C11 -55°; C8-C10-C11-C12 -174°; C10-C11-C12-C13 -62°; C11-C12-C13-C14 104°, 3.07
5: C1-C2-C3-C4 -101°; C7-C8-C10-C11 -58°; C8-C10-C11-C12 -173°; C10-C11-C12-C13 -177°; C11-C12-C13-C14 -87°, 3.26

## C=C[C@@H]1CCCC[C@](C)(CCCc2cccc(O)c2)C[C@@H]1N(C)C

1: C1-C2-C3-C4 -111°; C7-C8-C10-C11 -57°; C8-C10-C11-C12 -136°; C10-C11-C12-C13 69°; C11-C12-C13-C14 -103°, 0.00
2: C1-C2-C3-C4 -3°; C7-C8-C10-C11 59°; C8-C10-C11-C12 174°; C10-C11-C12-C13 -64°; C11-C12-C13-C14 109°, 0.00
3: C1-C2-C3-C4 -100°; C7-C8-C10-C11 -177°; C8-C10-C11-C12 -177°; C10-C11-C12-C13 63°; C11-C12-C13-C14 72°, 0.23
4: C1-C2-C3-C4 -119°; C7-C8-C10-C11 55°; C8-C10-C11-C12 176°; C10-C11-C12-C13 -179°; C11-C12-C13-C14 -86°, 0.59
5: C1-C2-C3-C4 124°; C7-C8-C10-C11 58°; C8-C10-C11-C12 171°; C10-C11-C12-C13 -65°; C11-C12-C13-C14 108°, 0.90

## C=C[C@@H]1CCCC[C@H](C)CC1

1: C1-C2-C3-C4 -116°, 0.00
2: C1-C2-C3-C4 -6°, 0.51
3: C1-C2-C3-C4 7°, 0.58
4: C1-C2-C3-C4 109°, 0.91
5: C1-C2-C3-C4 125°, 1.08

## C=C[C@@H]1CCCC[C@@](CN)(C(N)=O)C1

1: C1-C2-C3-C4 8°; C7-C8-C9-N10 52°; C8-C9-N10-H29 165°; C7-C8-C11-N12 -73°; C8-C11-N12-H31 -177°; hydrogen bond N12-H···N10 2.00 Å, 0.00
2: C1-C2-C3-C4 111°; C7-C8-C9-N10 -173°; C8-C9-N10-H29 69°; C7-C8-C11-N12 -148°; C8-C11-N12-H31 -6°; hydrogen bond N12-H···N10 2.00 Å, 0.01
3: C1-C2-C3-C4 12°; C7-C8-C9-N10 51°; C8-C9-N10-H29 161°; C7-C8-C11-N12 -62°; C8-C11-N12-H31 -22°; hydrogen bond N12-H···N10 2.04 Å, 1.14
4: C1-C2-C3-C4 -123°; C7-C8-C9-N10 63°; C8-C9-N10-H29 94°; C7-C8-C11-N12 -47°; C8-C11-N12-H31 -18°; hydrogen bond N12-H···N10 2.26 Å, 1.65
5: C1-C2-C3-C4 -119°; C7-C8-C9-N10 49°; C8-C9-N10-H29 -80°; C7-C8-C11-N12 -52°; C8-C11-N12-H31 -26°; hydrogen bond N12-H···N10 2.10 Å, 2.38

## C=C[C@@H]1CCCC[C@@]1(C)CCC[C@]12CCCC[C@@H]1CCNC2

1: C1-C2-C3-C4 11°; C7-C8-C10-C11 -50°; C8-C10-C11-C12 -171°; C10-C11-C12-C13 173°; C11-C12-C13-C14 171°; C2 on C3 equatorial; C9 on C8 axial; C10 on C8 equatorial; C12 on C13 axial; C22 on C13 equatorial; C19 on C18 equatorial; C12 on C13 axial; C14 on C13 equatorial; C17 on C18 equatorial, 0.00
2: C1-C2-C3-C4 19°; C7-C8-C10-C11 -154°; C8-C10-C11-C12 180°; C10-C11-C12-C13 -113°; C11-C12-C13-C14 -62°; C2 on C3 equatorial; C9 on C8 axial; C10 on C8 equatorial; C12 on C13 axial; C22 on C13 equatorial; C19 on C18 equatorial; C12 on C13 axial; C14 on C13 equatorial; C17 on C18 equatorial, 0.23
3: C1-C2-C3-C4 -120°; C7-C8-C10-C11 -56°; C8-C10-C11-C12 99°; C10-C11-C12-C13 173°; C11-C12-C13-C14 166°; C2 on C3 equatorial; C9 on C8 axial; C10 on C8 equatorial; C12 on C13 axial; C22 on C13 equatorial; C19 on C18 equatorial; C12 on C13 axial; C14 on C13 equatorial; C17 on C18 equatorial, 1.29
4: C1-C2-C3-C4 11°; C7-C8-C10-C11 -48°; C8-C10-C11-C12 -172°; C10-C11-C12-C13 176°; C11-C12-C13-C14 -70°, 1.71
5: C1-C2-C3-C4 6°; C7-C8-C10-C11 54°; C8-C10-C11-C12 178°; C10-C11-C12-C13 -175°; C11-C12-C13-C14 -51°, 1.91